**Computed enthalpies of isomers (isolated molecules, 298.15 K)**

C3H7NOS (±0.007 eV)

isomer: enthalpy above the lowest of these (eV)
CS[C@H]1C[N@]1O: 0.000
CS[C@H]1C[N@@]1O: 0.091

C11H19ClO (±0.02 eV)

CCO[C@H]1CC[C@H]2C[C@H](Cl)C[C@@H]2C1: 0.000
Cl[C@H]1CCCCC[C@@H]2CCOC[C@H]21: 0.367